Effects of one substituent (computed, isolated molecules, 298.15 K, ±0.5 kcal/mol)

**Bond dissociation enthalpy**

substituent: molecule | product | bond dissociation enthalpy (kcal/mol)
- ethynyl: C#CCCCOC | C#C[CH2] + [CH2]COC | 80.0
- methylthio: COCCCSC | [CH2]COC + [CH2]SC | 82.8
- azido: COCCCN=[N+]=[N-] | [CH2]COC + [CH2]N=[N+]=[N-] | 83.5
- aminomethyl: COCCCCN | [CH2]COC + [CH2]CN | 90.0
- dimethoxyphosphoryloxy: COCCCOP(=O)(OC)OC | [CH2]COC + [CH2]OP(=O)(OC)OC | 91.3
- bromo: COCCCBr | [CH2]COC + [CH2]Br | 91.4
- nitrooxy: COCCCO[N+](=O)[O-] | [CH2]COC + [CH2]O[N+](=O)[O-] | 91.8
- methylsulfonyl: COCCCS(C)(=O)=O | [CH2]COC + [CH2]S(C)(=O)=O | 94.1

- formyl: O=Cc1cocc1C1CC1 | O=Cc1[c]occ1C1CC1 + [H] | 119.2
- methyl: Cc1cocc1C1CC1 | Cc1[c]occ1C1CC1 + [H] | 119.4
- H: c1cc(C2CC2)co1 | [c]1cc(C2CC2)co1 + [H] | 119.5
- ethynyl: C#Cc1cocc1C1CC1 | C#Cc1[c]occ1C1CC1 + [H] | 120.2
- methylthio: CSc1cocc1C1CC1 | CSc1[c]occ1C1CC1 + [H] | 120.2
- cyano: N#Cc1cocc1C1CC1 | N#Cc1[c]occ1C1CC1 + [H] | 120.7
- chloro: Clc1cocc1C1CC1 | Clc1[c]occ1C1CC1 + [H] | 121.1
- acetamido: CC(=O)Nc1cocc1C1CC1 | CC(=O)Nc1[c]occ1C1CC1 + [H] | 121.6

**Deprotonation enthalpy**

substituent: molecule | product | deprotonation enthalpy (kcal/mol)
- carboxy: O=C(O)CC(=O)OCO | O=C(O)[CH-]C(=O)OCO | 328.8
- 4-pyridyl: O=C(Cc1ccncc1)OCO | O=C([CH-]c1ccncc1)OCO | 337.0
- methoxycarbonyl: COC(=O)CC(=O)OCO | COC(=O)[CH-]C(=O)OCO | 340.8
- acetamido: CC(=O)NCC(=O)OCO | CC(=O)N[CH-]C(=O)OCO | 351.3
- methylthio: CSCC(=O)OCO | CS[CH-]C(=O)OCO | 351.5
- hydroxymethyl: O=C(CCO)OCO | O=C([CH-]CO)OCO | 353.8
- tert-butyl: CC(C)(C)CC(=O)OCO | CC(C)(C)[CH-]C(=O)OCO | 360.6
- H: CC(=O)OCO | [CH2-]C(=O)OCO | 363.7